Conformers, calculated (gas phase, atoms numbered as in the SMILES, hydrogens last, ±0.4 kJ/mol):

**C=C(C)/C=C\[Si](C)(C)C**

| conformer | shape | relative energy (kJ/mol) |
| --- | --- | --- |
| 1 | C1-C2-C4-C5 -58°; C4-C5-Si6-C7 -40° | 0.00 |
| 2 | C1-C2-C4-C5 174°; C4-C5-Si6-C7 -68° | 1.88 |

**CP(C)[C@H](CC1CCC1)C(=O)O**

| conformer | shape | relative energy (kJ/mol) |
| --- | --- | --- |
| 1 | C1-P2-C4-C5 65°; P2-C4-C5-C6 169°; C4-C5-C6-C7 -169°; P2-C4-C10-O11 83°; C4-C10-O12-H29 178° | 0.00 |
| 2 | C1-P2-C4-C5 76°; P2-C4-C5-C6 169°; C4-C5-C6-C7 -171°; P2-C4-C10-O11 -87°; C4-C10-O12-H29 -178° | 3.87 |
| 3 | C1-P2-C4-C5 165°; P2-C4-C5-C6 157°; C4-C5-C6-C7 -62°; P2-C4-C10-O11 82°; C4-C10-O12-H29 177° | 5.85 |
| 4 | C1-P2-C4-C5 -83°; P2-C4-C5-C6 169°; C4-C5-C6-C7 71°; P2-C4-C10-O11 73°; C4-C10-O12-H29 178° | 8.36 |
| 5 | C1-P2-C4-C5 -170°; P2-C4-C5-C6 73°; C4-C5-C6-C7 173°; P2-C4-C10-O11 -81°; C4-C10-O12-H29 -178° | 9.90 |

**NC[C@H](C=O)Cc1ccc(F)cc1**

| conformer | shape | relative energy (kJ/mol) |
| --- | --- | --- |
| 1 | H14-N1-C2-C3 -74°; N1-C2-C3-C4 67°; C2-C3-C4-O5 -1°; C2-C3-C6-C7 -63°; C3-C6-C7-C8 96° | 0.00 |
| 2 | H14-N1-C2-C3 -167°; N1-C2-C3-C4 -63°; C2-C3-C4-O5 -7°; C2-C3-C6-C7 -65°; C3-C6-C7-C8 107° | 3.85 |
| 3 | H14-N1-C2-C3 -76°; N1-C2-C3-C4 66°; C2-C3-C4-O5 1°; C2-C3-C6-C7 -174°; C3-C6-C7-C8 -107° | 6.13 |
| 4 | H14-N1-C2-C3 -169°; N1-C2-C3-C4 62°; C2-C3-C4-O5 -138°; C2-C3-C6-C7 -56°; C3-C6-C7-C8 112° | 6.26 |
| 5 | H14-N1-C2-C3 -174°; N1-C2-C3-C4 -178°; C2-C3-C4-O5 1°; C2-C3-C6-C7 57°; C3-C6-C7-C8 85° | 7.33 |

**CC(C)CC(=O)OCCN**

| conformer | shape | relative energy (kJ/mol) |
| --- | --- | --- |
| 1 | C1-C2-C4-C5 67°; C2-C4-C5-O6 20°; C4-C5-O7-C8 -178°; C5-O7-C8-C9 178°; O7-C8-C9-N10 65° | 0.00 |
| 2 | C1-C2-C4-C5 175°; C2-C4-C5-O6 -72°; C4-C5-O7-C8 -175°; C5-O7-C8-C9 171°; O7-C8-C9-N10 -64° | 0.59 |
| 3 | C1-C2-C4-C5 58°; C2-C4-C5-O6 -117°; C4-C5-O7-C8 -179°; C5-O7-C8-C9 177°; O7-C8-C9-N10 -62° | 1.57 |
| 4 | C1-C2-C4-C5 169°; C2-C4-C5-O6 -19°; C4-C5-O7-C8 177°; C5-O7-C8-C9 -84°; O7-C8-C9-N10 -60° | 1.95 |
| 5 | C1-C2-C4-C5 -170°; C2-C4-C5-O6 22°; C4-C5-O7-C8 -178°; C5-O7-C8-C9 -84°; O7-C8-C9-N10 -177° | 3.41 |

**CC(=O)O[C@H]1CCN(C(F)(F)F)C(=O)C1**

| conformer | shape | relative energy (kJ/mol) |
| --- | --- | --- |
| 1 | C1-C2-O4-C5 179°; C2-O4-C5-C6 80°; C7-N8-C9-F10 -147° | 0.00 |
| 2 | C1-C2-O4-C5 180°; C2-O4-C5-C6 80°; C7-N8-C9-F10 -89° | 2.21 |
| 3 | C1-C2-O4-C5 178°; C2-O4-C5-C6 160°; C7-N8-C9-F10 -93° | 9.66 |
| 4 | C1-C2-O4-C5 180°; C2-O4-C5-C6 76°; C7-N8-C9-F10 144° | 9.88 |

**NC(=O)c1cc2ccc(Cl)cc2o1**

| conformer | shape | relative energy (kJ/mol) |
| --- | --- | --- |
| 1 | H14-N1-C2-O3 179°; N1-C2-C4-C5 -180° | 0.00 |
| 2 | H14-N1-C2-O3 10°; N1-C2-C4-C5 -14° | 15.91 |